Computed isomers (gas phase, 298.15 K):

C12H22O3S (±3 kJ/mol):

isomer,ΔH relative to the lowest isomer listed (kJ/mol)
COC(=O)[C@@H]1CCSC[C@@]1(CO)C(C)(C)C,0
CO[C@@]12CCCCC[C@]1(S(C)(=O)=O)CCC2,69

C14H19Cl (±1 kJ/mol):

isomer,ΔH relative to the lowest isomer listed (kJ/mol)
Cc1ccc([C@H]2CC[C@H](CCl)CC2)cc1,0
Cc1ccc([C@H]2CC[C@@H](CCl)CC2)cc1,7